Calculated bond dissociation enthalpy by substituent (isolated molecules, 298.15 K, machine-learned potential, ±0.6 kcal/mol)

substituent	molecule	product	bond dissociation enthalpy (kcal/mol)
propynyl	CC#CC(N)C(=O)NCC1CCC1	CC#C[CH]C(=O)NCC1CCC1 + [NH2]	70.0
4-aminophenyl	Nc1ccc(C(N)C(=O)NCC2CCC2)cc1	Nc1ccc([CH]C(=O)NCC2CCC2)cc1 + [NH2]	72.3
cyano	N#CC(N)C(=O)NCC1CCC1	N#C[CH]C(=O)NCC1CCC1 + [NH2]	75.1
H	NCC(=O)NCC1CCC1	[NH2] + [CH2]C(=O)NCC1CCC1	84.2
dimethylphosphino	CP(C)C(N)C(=O)NCC1CCC1	CP(C)[CH]C(=O)NCC1CCC1 + [NH2]	81.1
phenoxy	NC(Oc1ccccc1)C(=O)NCC1CCC1	[NH2] + O=C([CH]Oc1ccccc1)NCC1CCC1	83.2